Enthalpies of isomers (computed, isolated molecules, 298.15 K, ±0.018 eV)

**C18H23NO3**

{"isomer": "C=C[C@@H]1[C@@H](C[C@@H](C=O)Cc2ccccc2)NC[C@H]1C(=O)OC", "enthalpy_above_the_lowest_of_these_ev": 0.000}
{"isomer": "C=C[C@@H]1[C@@H](C(=O)OC)CN[C@@H]1C[C@@H](C=O)Cc1ccccc1", "enthalpy_above_the_lowest_of_these_ev": 0.001}
{"isomer": "C=C[C@@H]1[C@@H](C[C@H](C=O)Cc2ccccc2)NC[C@H]1C(=O)OC", "enthalpy_above_the_lowest_of_these_ev": 0.029}
{"isomer": "C=C[C@@H]1[C@@H](C(=O)OC)CN[C@@H]1C[C@H](C=O)Cc1ccccc1", "enthalpy_above_the_lowest_of_these_ev": 0.074}

**C8H14O3**

{"isomer": "O=C(OCO)C1CCCCC1", "enthalpy_above_the_lowest_of_these_ev": 0.000}
{"isomer": "CCO[C@@H]1CC[C@H](C(=O)O)C1", "enthalpy_above_the_lowest_of_these_ev": 0.279}
{"isomer": "COC(=O)[C@@H]1C[C@H](C)CCO1", "enthalpy_above_the_lowest_of_these_ev": 0.685}
{"isomer": "O=C[C@@H]1CCC[C@H](CO)[C@H]1O", "enthalpy_above_the_lowest_of_these_ev": 0.701}
{"isomer": "COC(=O)[C@@H]1CCCCOC1", "enthalpy_above_the_lowest_of_these_ev": 0.916}
{"isomer": "CC[C@H]1C[C@@H](OC(=O)OC)C1", "enthalpy_above_the_lowest_of_these_ev": 0.993}
{"isomer": "CC(=O)[C@@H](C)O[C@H]1CCCO1", "enthalpy_above_the_lowest_of_these_ev": 1.044}
{"isomer": "CC(=O)[C@@H]1C[C@H](CCO)CO1", "enthalpy_above_the_lowest_of_these_ev": 1.149}
{"isomer": "OCO[C@@]12CCC[C@@H]1COC2", "enthalpy_above_the_lowest_of_these_ev": 1.282}
{"isomer": "COC(=O)[C@@H](CO)C1CCC1", "enthalpy_above_the_lowest_of_these_ev": 1.342}
{"isomer": "CO[C@@H]1C[C@H]2CCOC[C@H]2O1", "enthalpy_above_the_lowest_of_these_ev": 1.459}
{"isomer": "C1CC[C@@H]2OCOC[C@H]2OC1", "enthalpy_above_the_lowest_of_these_ev": 1.635}